# Conformers (computed, gas phase, atoms numbered as in the SMILES, hydrogens last, machine-learned potential, ±0.4 kJ/mol)

## O/C=C/C=N\O

conformer  shape                                                    relative energy (kJ/mol)
1          H7-O1-C2-C3 0°; C2-C3-C4-N5 179°; C4-N5-O6-H11 180°      0.00
2          H7-O1-C2-C3 179°; C2-C3-C4-N5 -180°; C4-N5-O6-H11 -180°  5.99
3          H7-O1-C2-C3 -180°; C2-C3-C4-N5 1°; C4-N5-O6-H11 -180°    11.05

## O/C=C/C=N/OC(F)(F)F

conformer  shape                                                                   relative energy (kJ/mol)
1          H11-O1-C2-C3 0°; C2-C3-C4-N5 180°; C4-N5-O6-C7 180°; N5-O6-C7-F8 61°    0.00
2          H11-O1-C2-C3 180°; C2-C3-C4-N5 180°; C4-N5-O6-C7 180°; N5-O6-C7-F8 61°  4.47
3          H11-O1-C2-C3 0°; C2-C3-C4-N5 1°; C4-N5-O6-C7 180°; N5-O6-C7-F8 61°      12.92
4          H11-O1-C2-C3 180°; C2-C3-C4-N5 0°; C4-N5-O6-C7 -180°; N5-O6-C7-F8 180°  14.36

## O/C=C\C=N/OC(F)(F)F

conformer  shape                                                                                                     relative energy (kJ/mol)
1          H11-O1-C2-C3 14°; C2-C3-C4-N5 -31°; C4-N5-O6-C7 -176°; N5-O6-C7-F8 -180°; hydrogen bond O1-H···O6 1.80 Å  0.00
2          H11-O1-C2-C3 180°; C2-C3-C4-N5 -179°; C4-N5-O6-C7 -180°; N5-O6-C7-F8 179°                                 0.52
3          H11-O1-C2-C3 0°; C2-C3-C4-N5 180°; C4-N5-O6-C7 180°; N5-O6-C7-F8 61°                                      4.38
4          H11-O1-C2-C3 -179°; C2-C3-C4-N5 -49°; C4-N5-O6-C7 177°; N5-O6-C7-F8 180°                                  23.20